Computed bond lengths and angles (gas phase, atoms numbered as in the SMILES, hydrogens last):

C=C(C)/C(CC#N)=N\O

bond: length (Å)
C1=C2: 1.334
C2-C3: 1.500
C2-C4: 1.486
C4-C5: 1.507
C5-C6: 1.465
C6#N7: 1.156
C4=N8: 1.278
N8-O9: 1.397

angle: value (degrees)
C1-C2-C3: 123.7
C1-C2-C4: 119.3
C3-C2-C4: 116.9
C2-C4-C5: 119.0
C2-C4-N8: 126.1
C5-C4-N8: 114.9
C4-C5-C6: 111.0
C5-C6-N7: 178.6
C4-N8-O9: 111.7

C=C(C)/C(CC(C)(C)C)=N\O

bond: length (Å)
C1=C2: 1.336
C2-C3: 1.502
C2-C4: 1.490
C4-C5: 1.504
C5-C6: 1.542
C6-C7: 1.528
C6-C8: 1.526
C6-C9: 1.527
C4=N10: 1.282
N10-O11: 1.407

angle: value (degrees)
C1-C2-C3: 122.1
C1-C2-C4: 119.1
C3-C2-C4: 118.7
C2-C4-C5: 120.7
C2-C4-N10: 124.7
C5-C4-N10: 114.6
C4-C5-C6: 116.3
C5-C6-C7: 107.1
C5-C6-C8: 110.1
C5-C6-C9: 111.9
C7-C6-C8: 109.2
C7-C6-C9: 108.7
C8-C6-C9: 109.8
C4-N10-O11: 112.4